Distorted molecules, calculated positions (bohr) and forces (hartree/bohr, ±0.00018). Atoms in the order of the SMILES, hydrogens last

OCC/C=C(/c1ccc(Cl)cc1)C1CC1:

Energy above the relaxed shape: 0.0101 hartree

atom x y z Fx Fy Fz
O1 -4.402 4.936 -0.528 -0.0003 0.0000 0.0002
C2 -3.097 5.433 -2.811 0.0002 0.0000 -0.0003
C3 -1.809 3.073 -3.859 -0.0002 -0.0002 0.0002
C4 0.110 2.087 -2.032 0.0001 0.0000 0.0003
C5 -0.195 0.073 -0.512 0.0004 -0.0001 -0.0002
C6 1.807 -0.626 1.320 -0.0010 0.0003 0.0006
C7 4.366 -0.364 0.730 -0.0005 -0.0003 0.0003
C8 6.236 -0.951 2.477 0.0073 -0.0024 0.0068
C9 5.537 -1.821 4.852 0.0239 -0.0070 0.0217
Cl10 8.085 -2.634 7.263 -0.0377 0.0119 -0.0357
C11 3.011 -2.126 5.487 0.0062 -0.0025 0.0071
C12 1.165 -1.543 3.713 0.0014 0.0003 -0.0013
C13 -2.568 -1.469 -0.548 -0.0005 -0.0003 -0.0001
C14 -2.444 -4.298 -0.325 -0.0004 0.0003 0.0000
C15 -3.144 -3.113 -2.803 -0.0004 0.0000 0.0002
H16 -3.195 4.248 0.641 0.0001 0.0000 0.0001
H17 -4.513 6.113 -4.137 0.0000 0.0000 0.0000
H18 -1.703 6.936 -2.539 0.0001 0.0001 0.0000
H19 -3.241 1.649 -4.250 0.0000 0.0000 0.0001
H20 -0.892 3.573 -5.639 0.0001 0.0001 -0.0002
H21 1.827 3.195 -1.836 0.0000 0.0000 -0.0002
H22 4.909 0.269 -1.136 0.0003 -0.0001 0.0004
H23 8.211 -0.761 2.003 0.0000 0.0002 -0.0004
H24 2.505 -2.811 7.341 -0.0005 0.0000 0.0000
H25 -0.803 -1.795 4.199 0.0002 -0.0001 0.0004
H26 -4.203 -0.578 0.299 0.0001 0.0001 0.0001
H27 -0.591 -5.139 -0.173 0.0003 -0.0001 0.0000
H28 -3.907 -5.238 0.741 0.0001 0.0000 0.0000
H29 -5.083 -3.234 -3.427 0.0004 0.0000 0.0003
H30 -1.749 -3.152 -4.291 0.0003 -0.0001 -0.0003

Cc1ccc(NC(=O)N[S@@](C)=O)cc1:

Energy above the relaxed shape: 0.1591 hartree

atom x y z Fx Fy Fz
C1 -7.518 -2.220 -4.962 -0.0003 -0.0001 0.0000
C2 -5.244 -1.587 -3.383 -0.0064 0.0407 -0.0090
C3 -4.471 0.916 -3.068 -0.0254 -0.0375 -0.0152
C4 -2.391 1.509 -1.597 -0.0314 0.1392 -0.0369
C5 -0.799 0.358 -0.303 -0.1087 -0.3112 -0.0569
N6 1.057 0.378 1.089 0.1204 0.0944 0.0895
C7 2.878 -1.113 2.117 0.0072 -0.0210 0.0009
O8 2.927 -3.399 2.095 -0.0012 0.0062 -0.0004
N9 4.795 0.242 3.399 -0.0060 -0.0006 -0.0027
S10 5.696 3.161 2.504 0.0011 0.0042 0.0000
C11 7.392 3.789 5.363 -0.0005 -0.0007 0.0001
O12 7.596 3.066 0.497 -0.0001 -0.0008 -0.0001
C13 -1.762 -2.901 -0.672 -0.0068 0.0510 -0.0101
C14 -3.854 -3.457 -2.168 0.0381 -0.0037 0.0288
H15 -7.605 -4.238 -5.350 0.0000 0.0000 -0.0001
H16 -9.260 -1.687 -3.998 0.0001 -0.0005 0.0001
H17 -7.475 -1.222 -6.762 -0.0001 -0.0001 0.0001
H18 -5.499 2.420 -3.996 0.0019 0.0001 0.0014
H19 -1.809 3.461 -1.394 -0.0157 0.0270 -0.0144
H20 1.271 2.258 1.285 0.0315 0.0140 0.0234
H21 6.216 -0.951 3.880 -0.0010 -0.0006 -0.0002
H22 6.096 3.766 6.957 0.0002 0.0001 -0.0002
H23 8.249 5.640 5.130 -0.0001 0.0000 0.0000
H24 8.860 2.362 5.568 0.0002 0.0000 0.0001
H25 -0.713 -4.383 0.245 0.0026 0.0020 0.0015
H26 -4.408 -5.413 -2.382 0.0002 -0.0019 0.0004